## Computed geometry (isolated molecules, Å, at the energy minimum)

28
C8H18OSi
H -1.51 1.71 1.24
H -0.05 -3.41 2.30
H -1.88 2.42 -1.16
H 1.65 -2.95 2.19
H 2.10 -2.75 -1.40
C -1.11 -2.64 -0.71
H 0.82 -0.04 1.65
H -0.02 3.52 -2.40
H 0.19 2.20 1.10
C 0.10 3.38 -1.34
C -0.67 1.79 0.54
C -0.03 -0.41 1.06
C 0.79 -3.28 1.61
Si 0.38 -2.06 0.25
H -1.48 4.86 -0.85
H 1.61 -1.07 -1.63
H -0.34 4.51 0.52
H 2.72 -1.50 -0.33
C -0.77 4.18 -0.41
C -1.01 2.71 -0.59
H -0.92 -3.58 -1.22
H 1.11 3.16 -1.01
H -0.87 -0.51 1.76
C 1.84 -1.83 -0.88
H -1.97 -2.78 -0.06
H 1.03 -4.26 1.20
H -1.38 -1.90 -1.47
O -0.35 0.52 0.03

Structure: C[Si](C)(C)COCC1CC1